**Geometry and vibrations (calculated, gas phase, Å, at the energy minimum)**

**C(=C/[C@@H]1CC[C@H]2NCC[C@@H]2S1)/C1CCCCCC1, C16H27NS**

45
C(=C/[C@@H]1CC[C@H]2NCC[C@@H]2S1)/C1CCCCCC1 C16H27NS
C 0.7397 1.6810 1.4043
C 1.6869 0.7707 1.1618
C 1.4746 -0.5590 0.5007
C 2.5313 -1.5716 0.9417
C 2.3861 -2.9530 0.3029
C 2.4688 -2.8496 -1.2035
N 2.2473 -4.0958 -1.9260
C 2.0796 -3.7010 -3.3366
C 1.4480 -2.2877 -3.2797
C 1.3489 -2.0025 -1.7815
S 1.4935 -0.2740 -1.3076
C -0.7148 1.5837 1.0540
C -1.0142 2.6141 -0.0417
C -2.4770 2.7668 -0.4556
C -3.3385 3.4478 0.6091
C -3.9442 2.5085 1.6543
C -3.0396 1.3619 2.1081
C -1.5696 1.7295 2.3207
H 1.0400 2.6088 1.8838
H 2.7120 0.9980 1.4343
H 0.4829 -0.9494 0.7428
H 3.5175 -1.1613 0.7088
H 2.4699 -1.6627 2.0291
H 1.4249 -3.4005 0.5694
H 3.1666 -3.6142 0.6853
H 3.4232 -2.3708 -1.4785
H 3.0163 -4.7423 -1.8113
H 1.4418 -4.4179 -3.8502
H 3.0349 -3.6564 -3.8686
H 0.4783 -2.2427 -3.7692
H 2.1002 -1.5574 -3.7582
H 0.4042 -2.3896 -1.3914
H -0.9178 0.5930 0.6365
H -0.4152 2.3417 -0.9132
H -0.6519 3.5927 0.2923
H -2.8995 1.7948 -0.7266
H -2.4976 3.3702 -1.3648
H -2.7250 4.2038 1.1062
H -4.1534 3.9938 0.1308
H -4.2355 3.1018 2.5241
H -4.8666 2.0781 1.2580
H -3.0843 0.5495 1.3782
H -3.4498 0.9524 3.0329
H -1.1442 1.0697 3.0795
H -1.4789 2.7474 2.7146

Vibrational wavenumbers, cm⁻¹: 19, 24, 38, 61, 81, 97, 128, 141, 165, 228, 237, 261, 281, 302, 309, 325, 344, 354, 404, 411, 434, 491, 503, 516, 528, 563, 615, 622, 684, 744, 767, 773, 784, 834, 844, 860, 868, 887, 890, 918, 929, 947, 976, 979, 996, 1008, 1020, 1031, 1041, 1046, 1056, 1060, 1077, 1087, 1100, 1114, 1140, 1151, 1151, 1158, 1173, 1192, 1207, 1214, 1220, 1234, 1245, 1260, 1268, 1273, 1276, 1296, 1299, 1311, 1313, 1319, 1328, 1344, 1345, 1350, 1366, 1378, 1385, 1388, 1391, 1395, 1402, 1406, 1412, 1439, 1444, 1482, 1485, 1491, 1491, 1495, 1497, 1502, 1509, 1514, 1534, 1700, 2928, 3004, 3006, 3012, 3021, 3022, 3022, 3026, 3028, 3029, 3031, 3036, 3039, 3056, 3062, 3065, 3067, 3069, 3070, 3074, 3079, 3080, 3088, 3124, 3124, 3153, 3536
Zero-point energy: 1075.6 kJ/mol
Entropy at 298.15 K (vibrations below 60 cm^-1 counted as 60): 564.6 J/(mol K)
Rotational constants (GHz): 0.774, 0.167, 0.155

**N[C@@H](C(=O)NCCO)C(F)(F)F, C5H9F3N2O2**

21
N[C@@H](C(=O)NCCO)C(F)(F)F C5H9F3N2O2
N 2.3620 0.1567 -0.1063
C 1.3589 -0.1654 -1.1092
C -0.0309 -0.3201 -0.4845
O -0.8765 -1.0177 -1.0279
N -0.2101 0.3551 0.6577
C -1.5029 0.4741 1.3216
C -2.0094 -0.8193 1.9464
O -2.6416 -1.6784 1.0300
C 1.3323 0.9613 -2.1323
F 0.9857 2.1295 -1.5891
F 2.5535 1.1213 -2.6671
F 0.4886 0.7022 -3.1221
H 3.2398 0.3908 -0.5509
H 2.5296 -0.6500 0.4796
H 1.5416 -1.0799 -1.6778
H 0.5759 0.9019 0.9712
H -2.2444 0.8332 0.6061
H -1.3804 1.2275 2.0972
H -1.1747 -1.3158 2.4550
H -2.7545 -0.5659 2.7009
H -2.1424 -1.6410 0.2015

Vibrational wavenumbers, cm⁻¹: 25, 49, 59, 90, 150, 186, 194, 252, 271, 297, 325, 377, 394, 497, 507, 536, 563, 600, 625, 662, 694, 777, 812, 854, 914, 955, 982, 1102, 1108, 1123, 1138, 1157, 1201, 1252, 1265, 1294, 1308, 1318, 1359, 1383, 1402, 1420, 1479, 1487, 1514, 1580, 1668, 1743, 2993, 3054, 3060, 3081, 3119, 3516, 3599, 3601, 3674
Zero-point energy: 422.6 kJ/mol
Entropy at 298.15 K (vibrations below 60 cm^-1 counted as 60): 461.2 J/(mol K)
Rotational constants (GHz): 1.953, 0.491, 0.465

**COC(=O)[C@@H](CF)C(=O)NCCN, C7H13FN2O3**

26
COC(=O)[C@@H](CF)C(=O)NCCN C7H13FN2O3
C 3.0847 -1.6925 2.2383
O 1.6992 -1.3228 2.3028
C 1.1641 -0.9585 1.1333
O 1.7857 -0.9584 0.0985
C -0.2777 -0.5434 1.3330
C -0.3254 0.7787 2.0863
F 0.2986 1.7578 1.3231
C -1.1886 -0.4217 0.1082
O -2.3866 -0.2715 0.3035
N -0.6234 -0.4539 -1.1059
C -1.4098 -0.2331 -2.3060
C -1.7006 1.2418 -2.5246
N -0.4438 1.9813 -2.6265
H 3.3581 -1.9625 3.2511
H 3.2161 -2.5341 1.5644
H 3.6790 -0.8539 1.8867
H -0.7468 -1.2814 1.9856
H 0.2028 0.7091 3.0342
H -1.3618 1.0702 2.2342
H 0.3795 -0.5468 -1.1538
H -2.3425 -0.7870 -2.2145
H -0.8374 -0.6221 -3.1452
H -2.3557 1.5916 -1.7215
H -2.2405 1.3465 -3.4658
H -0.0044 2.0302 -1.7152
H -0.6227 2.9364 -2.9043

Vibrational wavenumbers, cm⁻¹: 23, 38, 42, 70, 87, 118, 140, 162, 171, 198, 245, 250, 274, 312, 367, 377, 398, 487, 513, 640, 692, 709, 747, 827, 857, 879, 888, 906, 933, 984, 1020, 1067, 1096, 1109, 1134, 1155, 1186, 1194, 1208, 1230, 1267, 1277, 1295, 1311, 1358, 1386, 1401, 1416, 1429, 1477, 1481, 1498, 1508, 1514, 1516, 1593, 1662, 1730, 1790, 3020, 3070, 3071, 3080, 3088, 3090, 3132, 3155, 3156, 3187, 3501, 3574, 3586
Zero-point energy: 564.3 kJ/mol
Entropy at 298.15 K (vibrations below 60 cm^-1 counted as 60): 508.2 J/(mol K)
Rotational constants (GHz): 1.270, 0.460, 0.438

**C=C[C@@H](O/C=C\C=O)c1ccncc1, C11H11NO2**

25
C=C[C@@H](O/C=C\C=O)c1ccncc1 C11H11NO2
C -2.5507 -1.5104 -0.6764
C -1.5872 -0.9951 0.0841
C -0.4269 -0.2293 -0.4755
O -0.3776 1.0892 0.0817
C -1.3700 1.9119 -0.3167
C -1.4775 3.1747 0.1221
C -0.5515 3.7748 1.0781
O -0.6486 4.9204 1.4691
C 0.8877 -0.9058 -0.1733
C 1.0972 -2.2129 -0.6057
C 2.3119 -2.8244 -0.3328
N 3.3076 -2.2343 0.3353
C 3.0918 -0.9855 0.7484
C 1.9133 -0.2796 0.5215
H -2.5394 -1.3879 -1.7520
H -3.3682 -2.0717 -0.2490
H -1.5953 -1.1160 1.1610
H -0.5391 -0.1453 -1.5616
H -2.0818 1.4921 -1.0182
H -2.2887 3.7846 -0.2450
H 0.2611 3.1256 1.4404
H 0.3264 -2.7511 -1.1407
H 2.4964 -3.8379 -0.6637
H 3.9039 -0.5182 1.2901
H 1.8053 0.7322 0.8790

Vibrational wavenumbers, cm⁻¹: 8, 27, 67, 70, 85, 137, 151, 177, 270, 300, 338, 353, 382, 391, 431, 486, 527, 628, 676, 692, 741, 754, 789, 819, 888, 898, 946, 959, 961, 984, 1006, 1008, 1015, 1018, 1020, 1092, 1102, 1120, 1165, 1176, 1224, 1245, 1265, 1275, 1308, 1323, 1348, 1368, 1391, 1441, 1461, 1464, 1531, 1611, 1648, 1682, 1690, 1737, 2967, 3020, 3144, 3165, 3170, 3174, 3177, 3193, 3221, 3228, 3241
Zero-point energy: 516.6 kJ/mol
Entropy at 298.15 K (vibrations below 60 cm^-1 counted as 60): 486.0 J/(mol K)
Rotational constants (GHz): 1.086, 0.378, 0.288

**FC(F)(F)O[C@@H]1C[C@@H]1S, C4H5F3OS**

14
FC(F)(F)O[C@@H]1C[C@@H]1S C4H5F3OS
F -2.6363 0.5542 -1.4749
C -1.5059 0.9245 -0.9080
F -1.0627 2.0244 -1.5286
F -1.7605 1.2822 0.3556
O -0.6370 -0.0940 -0.9992
C 0.6063 0.1379 -0.3782
C 1.4710 -1.0555 -0.2233
C 0.8682 -0.4016 1.0025
S -0.3358 -1.3578 1.8867
H 1.0516 1.0866 -0.6408
H 1.0257 -1.9934 -0.5201
H 2.5298 -0.9554 -0.4008
H 1.5318 0.1942 1.6116
H -1.1462 -0.3462 2.2173

Vibrational wavenumbers, cm⁻¹: 47, 84, 165, 173, 238, 286, 378, 412, 438, 543, 604, 641, 683, 700, 810, 833, 888, 952, 1012, 1064, 1082, 1099, 1138, 1173, 1192, 1246, 1268, 1318, 1332, 1422, 1490, 2705, 3156, 3175, 3188, 3254
Zero-point energy: 240.3 kJ/mol
Entropy at 298.15 K (vibrations below 60 cm^-1 counted as 60): 389.8 J/(mol K)
Rotational constants (GHz): 2.431, 0.938, 0.802